Conformers of O=[N+]([O-])[C@@H]1CCOCN1, computed (gas phase, atoms numbered as in the SMILES, hydrogens last, ±0.004 eV):

conformer  shape                                  relative energy (eV)
1          O1-N2-C4-C5 140°; N2 on C4 axial       0.000
2          O1-N2-C4-C5 -88°; N2 on C4 equatorial  0.012
3          O1-N2-C4-C5 -75°; N2 on C4 axial       0.075
4          O1-N2-C4-C5 162°; N2 on C4 equatorial  0.146
5          O1-N2-C4-C5 80°                        0.204